# Acidities of OCCOC(F)(F)F (computed, isolated molecules, 298.15 K, ±0.02 eV)

| ion formed | atom | deprotonation enthalpy (eV) |
| --- | --- | --- |
| [O-]CCOC(F)(F)F | O | 15.866 |